Geometry, computed (isolated molecules, Å, at the energy minimum)

**CO[C@@H]1CC[C@@H]1[S@@](C)=O, C6H12O2S**

21
CO[C@@H]1CC[C@@H]1[S@@](C)=O
C -1.856 0.922 1.900
O -1.139 -0.282 1.668
C -1.073 -0.617 0.322
C -0.428 -1.975 0.039
C 0.270 -1.348 -1.187
C -0.011 0.057 -0.602
S 1.384 0.695 0.343
C 2.391 1.105 -1.090
O 0.965 1.999 0.913
H -1.339 1.773 1.455
H -2.870 0.843 1.497
H -1.905 1.056 2.976
H -2.058 -0.529 -0.152
H 0.287 -2.207 0.826
H -1.089 -2.821 -0.121
H -0.278 -1.503 -2.114
H 1.313 -1.617 -1.348
H -0.340 0.857 -1.266
H 2.641 0.209 -1.654
H 1.840 1.818 -1.700
H 3.297 1.566 -0.706

Rotational constants (GHz): 1.889, 1.307, 0.861

**CO[C@@H]1CC[C@@H]1[S@](C)=O, C6H12O2S**

21
CO[C@@H]1CC[C@@H]1[S@](C)=O
C -1.024 2.342 -0.856
O -0.775 0.954 -0.756
C -0.318 0.605 0.521
C 1.091 1.042 0.975
C 1.240 -0.358 1.617
C 0.101 -0.862 0.704
S 0.835 -1.606 -0.775
C -0.710 -2.049 -1.567
O 1.454 -2.872 -0.308
H -1.808 2.648 -0.157
H -1.349 2.538 -1.872
H -0.121 2.920 -0.649
H -1.066 0.874 1.278
H 1.176 1.913 1.617
H 1.743 1.149 0.110
H 0.936 -0.368 2.661
H 2.194 -0.869 1.516
H -0.618 -1.576 1.104
H -1.247 -2.728 -0.906
H -0.457 -2.556 -2.495
H -1.276 -1.141 -1.761

Rotational constants (GHz): 2.195, 1.088, 0.811